**Electron affinities of radicals, computed (isolated molecules, 298.15 K, ±0.5 kcal/mol)**

radical: anion, electron affinity (kcal/mol)
- CC(C[NH])CCN(C)C: CC(C[NH-])CCN(C)C, 18.3
- CC(C[NH])CC[N+](=O)[O-]: CC(C[NH-])CC[N+](=O)[O-], 29.7
- CC(C[O])CCCN: CC(C[O-])CCCN, 51.4
- CC(C[O])CCCO: CC(C[O-])CCCO, 61.8
- CC(CO)CCC[O]: CC(CO)CCC[O-], 62.7
- CC(C[O])CCF: CC(C[O-])CCF, 49.3
- CC(C[O])CCN(C)C: CC(C[O-])CCN(C)C, 45.1
- CC(C[O])CC[N+](=O)[O-]: CC(C[O-])CC[N+](=O)[O-], 57.3
- CC(Cl)C[CH]C(=O)O: CC(Cl)C[CH-]C(=O)O, 48.6
- CC(Cl)CCC([O])=O: CC(Cl)CCC(=O)[O-], 83.6
- CC(Cl)C[CH]C(N)=O: CC(Cl)C[CH-]C(N)=O, 42.8
- CC(Cl)CCC([NH])=O: CC(Cl)CCC([NH-])=O, 70.7